Computed geometry and vibrations (isolated molecules, Å, at the energy minimum)

CC[C@@H]1C[C@@H]2CNC[C@@]2(/C=N\O)[C@@H]1F, C10H17FN2O:

31
C10H17FN2O
C 2.3712 0.1125 2.7740
C 1.0081 -0.3396 2.2682
C 1.0714 -0.8134 0.8206
C 1.4932 0.3115 -0.1685
C 0.5472 0.0832 -1.3330
C 0.1371 1.0535 -2.4202
N -1.1053 0.4232 -2.9319
C -1.5981 -0.5711 -1.9440
C -0.7943 -0.2728 -0.6785
C -1.3589 0.9148 0.0627
N -2.5305 1.0665 0.5474
O -3.3495 -0.0473 0.3438
C -0.2978 -1.3456 0.2859
F -1.1688 -1.6294 1.3194
H 2.7620 0.9437 2.1872
H 3.0946 -0.7019 2.7174
H 2.3146 0.4379 3.8115
H 0.6304 -1.1458 2.8959
H 0.2873 0.4772 2.3512
H 1.7957 -1.6294 0.7680
H 1.3399 1.2910 0.2892
H 2.5425 0.2476 -0.4492
H 0.8725 -0.8331 -1.8407
H -0.0439 2.0510 -2.0074
H 0.8773 1.1442 -3.2138
H -1.8117 1.1217 -3.1029
H -1.3613 -1.5822 -2.2855
H -2.6720 -0.4917 -1.8210
H -0.7384 1.7879 0.2262
H -4.1554 0.2120 0.7959
H -0.1590 -2.2763 -0.2681

Vibrational wavenumbers, cm⁻¹: 50, 95, 114, 118, 146, 177, 209, 214, 234, 249, 282, 299, 330, 404, 411, 458, 501, 521, 558, 605, 630, 674, 728, 763, 781, 815, 867, 880, 917, 938, 943, 948, 966, 1001, 1016, 1032, 1070, 1075, 1092, 1118, 1134, 1152, 1171, 1175, 1190, 1215, 1221, 1269, 1292, 1302, 1308, 1320, 1333, 1350, 1352, 1361, 1372, 1387, 1394, 1406, 1418, 1424, 1450, 1497, 1508, 1515, 1516, 1524, 1535, 1699, 2995, 3014, 3025, 3033, 3034, 3044, 3048, 3059, 3084, 3090, 3109, 3112, 3118, 3158, 3166, 3575, 3840
Zero-point energy: 709 kJ/mol
Entropy at 298.15 K (vibrations below 60 cm^-1 counted as 60): 473.9 J/(mol K)
Rotational constants (GHz): 0.962, 0.610, 0.464

CC[C@@H]1C[C@@H]2CNC[C@]2(/C=N/O)[C@H]1F, C10H17FN2O:

31
C10H17FN2O
C -2.3804 -1.6050 -2.4346
C -1.5982 -1.8996 -1.1619
C -0.9847 -0.6568 -0.5416
C 0.1232 0.0125 -1.3543
C 0.8498 0.9392 -0.3610
C 2.3750 0.8832 -0.4495
N 2.7055 -0.2197 0.4539
C 1.9195 0.0588 1.6503
C 0.5376 0.3666 1.0546
C -0.2581 1.2597 1.9535
N -0.7302 2.3645 1.5350
O -1.4179 3.0258 2.5654
C -0.2445 -0.9224 0.7511
F -1.0942 -1.2733 1.7945
H -2.8245 -2.5117 -2.8426
H -1.7381 -1.1746 -3.2025
H -3.1857 -0.8966 -2.2384
H -2.2529 -2.3739 -0.4283
H -0.7966 -2.6127 -1.3765
H -1.7688 0.0785 -0.3269
H 0.8137 -0.7578 -1.7109
H -0.2509 0.5544 -2.2208
H 0.4818 1.9576 -0.4479
H 2.8044 1.8363 -0.1132
H 2.7303 0.6793 -1.4591
H 3.6953 -0.2735 0.6515
H 1.9007 -0.7981 2.3243
H 2.2848 0.9349 2.2043
H -0.4304 0.9496 2.9811
H -1.7225 3.8249 2.1308
H 0.4571 -1.7503 0.6198

Vibrational wavenumbers, cm⁻¹: 37, 68, 89, 104, 146, 173, 173, 216, 228, 263, 306, 318, 368, 374, 394, 407, 444, 508, 526, 551, 614, 644, 716, 783, 802, 871, 890, 911, 939, 943, 961, 978, 983, 1001, 1037, 1049, 1066, 1078, 1099, 1131, 1146, 1151, 1167, 1183, 1205, 1214, 1228, 1272, 1278, 1283, 1294, 1306, 1313, 1325, 1352, 1367, 1373, 1387, 1399, 1418, 1429, 1440, 1446, 1496, 1499, 1509, 1512, 1515, 1526, 1698, 2963, 2971, 3013, 3023, 3030, 3037, 3056, 3071, 3082, 3087, 3103, 3111, 3116, 3123, 3128, 3543, 3845
Zero-point energy: 707 kJ/mol
Entropy at 298.15 K (vibrations below 60 cm^-1 counted as 60): 483.3 J/(mol K)
Rotational constants (GHz): 0.792, 0.559, 0.441

CC(=O)NC[C@@](C)(N)O, C5H12N2O2:

21
C5H12N2O2
C -0.8152 -2.4383 2.0252
C -0.5036 -1.6912 0.7556
O 0.0683 -2.2317 -0.1842
N -0.8946 -0.3986 0.7062
C -0.8011 0.4037 -0.5027
C 0.5971 0.9600 -0.7870
C 0.5098 2.0294 -1.8592
N 1.0975 1.5610 0.4350
O 1.4459 -0.0559 -1.2967
H -1.2138 -1.7989 2.8095
H 0.0910 -2.9252 2.3748
H -1.5426 -3.2140 1.7943
H -1.3163 0.0080 1.5199
H -1.4908 1.2365 -0.3891
H -1.1138 -0.2058 -1.3503
H 0.0352 1.6246 -2.7510
H -0.0488 2.8927 -1.5038
H 1.5174 2.3421 -2.1295
H 1.9918 1.9931 0.2383
H 1.2809 0.8279 1.1097
H 1.1059 -0.9194 -1.0151

Vibrational wavenumbers, cm⁻¹: 40, 60, 91, 162, 235, 242, 269, 294, 318, 381, 438, 442, 473, 482, 566, 599, 644, 682, 805, 849, 911, 945, 973, 1003, 1022, 1063, 1075, 1122, 1194, 1270, 1288, 1302, 1330, 1388, 1410, 1410, 1471, 1478, 1480, 1495, 1500, 1511, 1565, 1661, 1724, 3049, 3060, 3069, 3130, 3133, 3141, 3143, 3154, 3495, 3576, 3636, 3668
Zero-point energy: 478 kJ/mol
Entropy at 298.15 K (vibrations below 60 cm^-1 counted as 60): 418.1 J/(mol K)
Rotational constants (GHz): 3.306, 0.979, 0.913

FC(F)(F)O/C=C/C=C\C=C\c1cccs1, C11H9F3OS:

25
C11H9F3OS
F -0.1367 -6.0648 -1.8273
C 0.6425 -5.0836 -2.2310
F 1.9131 -5.4261 -2.0111
F 0.5034 -4.9404 -3.5504
O 0.2921 -3.9706 -1.5591
C 1.0203 -2.8325 -1.8635
C 0.7429 -1.6889 -1.2363
C 1.4743 -0.4748 -1.5244
C 1.2667 0.7277 -0.9438
C 0.2826 1.0254 0.0686
C 0.1378 2.2558 0.6004
C -0.8203 2.6365 1.6137
C -0.9775 3.8886 2.1590
C -2.0064 3.9499 3.1339
C -2.6177 2.7428 3.3172
S -1.9478 1.5298 2.3098
H 1.7895 -2.9469 -2.6134
H -0.0498 -1.6881 -0.5010
H 2.2527 -0.5494 -2.2742
H 1.8909 1.5552 -1.2597
H -0.3641 0.2261 0.4125
H 0.7846 3.0561 0.2562
H -0.3693 4.7300 1.8623
H -2.2800 4.8426 3.6737
H -3.4239 2.4996 3.9879

Vibrational wavenumbers, cm⁻¹: 10, 26, 31, 54, 92, 100, 116, 148, 165, 227, 261, 291, 314, 383, 430, 435, 468, 482, 527, 587, 616, 625, 631, 657, 701, 708, 732, 768, 769, 825, 836, 871, 873, 905, 915, 928, 964, 1002, 1052, 1065, 1099, 1160, 1171, 1209, 1228, 1241, 1253, 1267, 1296, 1308, 1325, 1337, 1366, 1385, 1452, 1476, 1557, 1631, 1668, 1709, 3149, 3152, 3161, 3173, 3198, 3210, 3212, 3228, 3255
Zero-point energy: 463 kJ/mol
Entropy at 298.15 K (vibrations below 60 cm^-1 counted as 60): 528.8 J/(mol K)
Rotational constants (GHz): 1.248, 0.121, 0.112